# Enthalpies of isomers (calculated, gas phase, 298.15 K)

## C16H26O (±1.1 kJ/mol)

isomer: enthalpy above the lowest of these (kJ/mol)
C(=C/[C@]12CCCC[C@@H]1CCC2)/[C@@H]1CCCCO1: 20.5
C(=C/[C@]12CCCC[C@H]1CCC2)/[C@H]1CCCCO1: 8.5
C(=C/[C@]12CCCC[C@H]1CCC2)/[C@@H]1CCCCO1: 4.9
C(=C\[C@]12CCCC[C@H]1CCC2)/[C@H]1CCCCO1: 0.0

## C5H5F2NO3 (±0.9 kJ/mol)

O=C(/C=C\C(F)F)C[N+](=O)[O-]: 6.9
O=C(/C=C/C(F)F)C[N+](=O)[O-]: 0.0

## C10H19NO (±0.9 kJ/mol)

OCC[C@H]1CC[C@@H]2CCNC[C@@H]12: 14.5
OCC[C@H]1CC[C@H]2CCNC[C@@H]12: 9.2
OCC[C@H]1CC[C@H]2CCNC[C@H]12: 6.0
OCC[C@H]1CC[C@@H]2CCNC[C@H]12: 0.0

## C4H11NO2 (±1.4 kJ/mol)

COCNCOC: 64.8
NCCOCCO: 17.7
NCOCCCO: 0.0

## C10H11NO2 (±2 kJ/mol)

COCC(=C=O)Cc1ccncc1: 35.9
COc1ccc(C(=C=O)CN)cc1: 11.1
COCC(=C=O)c1ccc(N)cc1: 0.0

## C10H6N6O5 (±4 kJ/mol)

Nc1cn(C(=O)c2cnon2)cc1OC(=O)c1ncno1: 216.2
C#Cc1nc(N(C(=O)O)C(=O)Nc2ncno2)ncc1O: 0.0